Electron affinities of radicals (computed, gas phase, 298.15 K, from a machine-learned potential, ±0.02 eV)

| radical | anion | electron affinity (eV) |
| --- | --- | --- |
| COC1CC([O])CO1 | COC1CC([O-])CO1 | 2.171 |
| O=C([CH]C(F)F)C=CO | O=C(C=CO)[CH-]C(F)F | 2.966 |
| [O]C=CC(=O)CC(F)F | O=C(C=C[O-])CC(F)F | 3.311 |